A distorted molecule: calculated positions (Å), displacements from the relaxed shape (Å), forces (eV/Å, ±0.009) and work on the way back, half of force times distance (eV); atoms in the order of the SMILES, hydrogens last

## OB(O)COC(=S)Cc1ccc(C(F)(F)F)cc1

{"atoms": ["O", "B", "O", "C", "O", "C", "S", "C", "C", "C", "C", "C", "C", "F", "F", "F", "C", "C", "H", "H", "H", "H", "H", "H", "H", "H", "H", "H"],
 "positions": [[-1.59, 1.02, 5.02], [-2.02, 0.78, 3.75], [-3.21, 0.15, 3.56], [-1.28, 1.36, 2.47], [-1.46, 0.55, 1.29], [-0.98, -0.68, 1.33], [-0.22, -1.36, 2.61], [-1.18, -1.36, 0.0], [-0.12, -0.89, -0.98], [-0.32, 0.25, -1.75], [0.66, 0.69, -2.62], [1.87, -0.01, -2.71], [2.91, 0.5, -3.66], [4.0, -0.28, -3.68], [3.44, 2.1, -3.23], [2.45, 0.57, -4.91], [2.08, -1.14, -1.94], [1.09, -1.58, -1.07], [-0.7, 1.38, 5.06], [-3.59, -0.15, 4.38], [-1.71, 2.33, 2.19], [-0.21, 1.49, 2.64], [-2.17, -1.1, -0.38], [-1.11, -2.43, 0.14], [-1.26, 0.79, -1.68], [0.5, 1.57, -3.23], [3.01, -1.68, -2.02], [1.25, -2.46, -0.46]],
 "displacements": [[0.0, 0.0, 0.0], [0.0, 0.0, 0.0], [0.0, 0.0, 0.0], [0.0, 0.0, 0.0], [0.0, 0.0, 0.0], [0.0, 0.0, 0.0], [0.0, 0.0, 0.0], [0.0, 0.0, 0.0], [0.0, 0.0, 0.0], [0.0, 0.0, 0.0], [0.0, 0.0, 0.0], [0.0, 0.0, 0.0], [0.0, 0.0, 0.0], [0.0, 0.0, 0.0], [0.12, 0.37, 0.1], [0.0, 0.0, 0.0], [0.0, 0.0, 0.0], [0.0, 0.0, 0.0], [0.0, 0.0, 0.0], [0.0, 0.0, 0.0], [0.0, 0.0, 0.0], [0.0, 0.0, 0.0], [0.0, 0.0, 0.0], [0.0, 0.0, 0.0], [0.0, 0.0, 0.0], [0.0, 0.0, 0.0], [0.0, 0.0, 0.0], [0.0, 0.0, 0.0]],
 "forces": [[0.0, -0.01, -0.01], [-0.01, 0.02, -0.01], [0.0, -0.01, 0.01], [-0.01, 0.0, 0.03], [0.01, -0.04, -0.03], [0.0, 0.06, 0.03], [0.0, -0.01, -0.01], [-0.02, -0.02, 0.0], [0.01, 0.01, 0.01], [0.06, -0.02, -0.08], [-0.11, 0.04, -0.01], [0.31, 0.96, 0.06], [0.92, 1.3, -0.14], [-0.59, 1.41, 0.19], [-1.48, -4.49, -1.26], [0.67, 0.8, 1.2], [0.18, -0.06, 0.07], [0.0, 0.01, -0.08], [0.0, 0.0, 0.01], [0.01, 0.01, -0.01], [0.01, 0.0, 0.0], [0.0, 0.0, 0.0], [0.0, 0.0, 0.0], [0.0, 0.0, 0.0], [-0.02, 0.02, 0.0], [0.04, 0.02, 0.03], [0.0, 0.01, 0.03], [0.01, -0.01, -0.01]],
 "work": [[0.0], [0.0], [0.0], [0.0], [0.0], [0.0], [0.0], [0.0], [0.0], [0.0], [0.0], [0.0], [0.0], [0.0], [0.98], [0.0], [0.0], [0.0], [0.0], [0.0], [0.0], [0.0], [0.0], [0.0], [0.0], [0.0], [0.0], [0.0]]}

Sum of the work: 0.98 eV. Energy above the relaxed shape: 1.46 eV